Conformers of O=C(N[C@H]1CCOC[C@H]1NO)[C@H]1Sc2[nH]nnc2[C@@H]2CCCC[C@H]21, computed (gas phase, atoms numbered as in the SMILES, hydrogens last, machine-learned potential, ±0.4 kJ/mol)

conformer: shape | relative energy (kJ/mol)
1: O1-C2-N3-C4 2°; C2-N3-C4-C5 72°; C8-C9-N10-O11 -154°; C9-N10-O11-H35 -148°; O1-C2-C12-S13 137°; N3 on C4 equatorial; N10 on C9 axial; C18 on C19 equatorial; C12 on C24 equatorial; hydrogen bond N3-H···O11 2.10 Å | 0.00
2: O1-C2-N3-C4 8°; C2-N3-C4-C5 79°; C8-C9-N10-O11 -67°; C9-N10-O11-H35 -124°; O1-C2-C12-S13 -176°; N3 on C4 equatorial; N10 on C9 axial; C18 on C19 equatorial; C12 on C24 equatorial | 3.31
3: O1-C2-N3-C4 -14°; C2-N3-C4-C5 162°; C8-C9-N10-O11 85°; C9-N10-O11-H35 -94°; O1-C2-C12-S13 120°; N3 on C4 equatorial; N10 on C9 axial; C18 on C19 equatorial; C12 on C24 equatorial | 10.97
4: O1-C2-N3-C4 -1°; C2-N3-C4-C5 159°; C8-C9-N10-O11 -67°; C9-N10-O11-H35 121°; O1-C2-C12-S13 142°; N3 on C4 equatorial; N10 on C9 axial; C18 on C19 equatorial; C12 on C24 equatorial | 14.47
5: O1-C2-N3-C4 9°; C2-N3-C4-C5 75°; C8-C9-N10-O11 -172°; C9-N10-O11-H35 -113°; O1-C2-C12-S13 -166° | 21.40